Vibrations, calculated (isolated molecules, harmonic)

**CC[C@@H]1NC[C@H]1C(=O)OC, C7H13NO2**

Frequencies (harmonic, cm-1): 26, 71, 93, 132, 159, 187, 203, 243, 274, 325, 367, 417, 460, 620, 710, 747, 797, 841, 887, 950, 973, 976, 1015, 1029, 1046, 1072, 1100, 1140, 1165, 1181, 1186, 1210, 1231, 1243, 1274, 1284, 1330, 1352, 1380, 1397, 1418, 1427, 1480, 1496, 1496, 1508, 1510, 1516, 1523, 1787, 3007, 3034, 3037, 3046, 3065, 3079, 3107, 3108, 3120, 3123, 3147, 3181, 3529
Zero-point energy: 525.4 kJ/mol
Entropy at 298.15 K (vibrations below 60 cm^-1 counted as 60): 430.4 J/(mol K)
Rotational constants (GHz): 1.840, 0.987, 0.727

**CC[C@@H]1NC[C@@]23NCC[C@@]2(C)CN[C@@H]3S1, C11H21N3S**

Frequencies (harmonic, cm-1): 61, 102, 121, 137, 177, 200, 211, 249, 263, 306, 314, 343, 370, 393, 405, 439, 450, 469, 479, 514, 552, 579, 614, 647, 661, 746, 779, 796, 820, 858, 884, 890, 898, 908, 922, 959, 965, 985, 994, 1006, 1028, 1052, 1056, 1076, 1080, 1096, 1113, 1126, 1156, 1162, 1185, 1193, 1206, 1224, 1246, 1260, 1268, 1280, 1299, 1313, 1318, 1329, 1342, 1353, 1367, 1395, 1400, 1407, 1417, 1423, 1468, 1491, 1498, 1503, 1506, 1509, 1510, 1515, 1524, 1531, 1540, 2959, 2976, 3033, 3040, 3043, 3046, 3056, 3062, 3072, 3083, 3102, 3108, 3114, 3115, 3117, 3123, 3123, 3156, 3499, 3526, 3536
Zero-point energy: 850.1 kJ/mol
Entropy at 298.15 K (vibrations below 60 cm^-1 counted as 60): 478.2 J/(mol K)
Rotational constants (GHz): 1.084, 0.406, 0.351

**CC[C@@H]1NC[C@@]23NCC[C@]2(C)CN[C@H]3S1, C11H21N3S**

Frequencies (harmonic, cm-1): 49, 70, 117, 144, 180, 218, 230, 259, 274, 287, 303, 314, 332, 343, 355, 391, 420, 456, 496, 551, 576, 600, 606, 648, 659, 712, 772, 797, 823, 839, 866, 880, 897, 918, 934, 948, 976, 985, 1011, 1022, 1032, 1054, 1056, 1080, 1095, 1121, 1129, 1157, 1166, 1185, 1194, 1198, 1222, 1248, 1270, 1271, 1288, 1291, 1302, 1318, 1326, 1338, 1353, 1358, 1380, 1384, 1386, 1413, 1417, 1445, 1478, 1481, 1485, 1489, 1495, 1503, 1510, 1511, 1515, 1518, 1522, 2998, 3029, 3036, 3037, 3038, 3041, 3054, 3060, 3061, 3080, 3085, 3094, 3100, 3111, 3111, 3113, 3121, 3122, 3476, 3522, 3551
Zero-point energy: 849.9 kJ/mol
Entropy at 298.15 K (vibrations below 60 cm^-1 counted as 60): 482.9 J/(mol K)
Rotational constants (GHz): 1.006, 0.426, 0.393

**CC[C@@H]1NC[C@@H]2NCC[C@H]2S1, C8H16N2S**

Frequencies (harmonic, cm-1): 48, 77, 110, 149, 170, 200, 249, 285, 314, 337, 380, 420, 450, 496, 630, 672, 698, 766, 779, 801, 808, 877, 898, 928, 942, 963, 996, 1037, 1050, 1080, 1088, 1114, 1137, 1142, 1159, 1189, 1203, 1218, 1244, 1263, 1286, 1295, 1322, 1331, 1345, 1356, 1362, 1385, 1398, 1404, 1412, 1471, 1481, 1497, 1500, 1503, 1506, 1517, 1521, 3006, 3021, 3035, 3039, 3042, 3052, 3060, 3070, 3080, 3086, 3106, 3115, 3127, 3134, 3495, 3524
Zero-point energy: 635.5 kJ/mol
Entropy at 298.15 K (vibrations below 60 cm^-1 counted as 60): 434.3 J/(mol K)
Rotational constants (GHz): 2.130, 0.608, 0.500

**CC[C@@H]1NC[C@H]2NCC[C@@H]2S1, C8H16N2S**

Frequencies (harmonic, cm-1): 62, 89, 107, 152, 174, 220, 269, 284, 316, 337, 376, 426, 450, 502, 594, 682, 700, 773, 791, 802, 817, 862, 901, 937, 941, 978, 995, 1034, 1050, 1078, 1091, 1117, 1122, 1157, 1167, 1180, 1208, 1216, 1250, 1262, 1282, 1289, 1323, 1329, 1337, 1354, 1356, 1377, 1391, 1407, 1414, 1467, 1484, 1493, 1500, 1502, 1513, 1518, 1522, 2995, 3007, 3021, 3028, 3038, 3043, 3057, 3067, 3082, 3097, 3104, 3115, 3125, 3137, 3497, 3504
Zero-point energy: 635.5 kJ/mol
Entropy at 298.15 K (vibrations below 60 cm^-1 counted as 60): 431.3 J/(mol K)
Rotational constants (GHz): 2.181, 0.598, 0.493

**CC[C@@H]1NCC[C@H]1[C@H](N)C#Cc1ccnnc1CN, C14H21N5**

Frequencies (harmonic, cm-1): 23, 32, 48, 66, 82, 91, 112, 122, 137, 170, 198, 205, 211, 248, 259, 272, 282, 311, 343, 354, 376, 421, 425, 486, 489, 527, 575, 584, 592, 641, 655, 671, 722, 780, 801, 820, 862, 872, 875, 890, 902, 913, 918, 952, 972, 984, 992, 1010, 1026, 1042, 1057, 1058, 1076, 1100, 1111, 1118, 1120, 1131, 1155, 1166, 1217, 1219, 1221, 1237, 1242, 1273, 1298, 1305, 1313, 1316, 1328, 1339, 1356, 1373, 1385, 1391, 1397, 1400, 1409, 1434, 1474, 1488, 1493, 1501, 1507, 1509, 1515, 1519, 1580, 1616, 1659, 1662, 2284, 3010, 3022, 3029, 3035, 3038, 3040, 3050, 3057, 3062, 3093, 3099, 3102, 3112, 3127, 3194, 3213, 3473, 3486, 3490, 3572, 3575
Zero-point energy: 906.6 kJ/mol
Entropy at 298.15 K (vibrations below 60 cm^-1 counted as 60): 588.3 J/(mol K)
Rotational constants (GHz): 0.633, 0.220, 0.198